Electron affinities of radicals (computed, isolated molecules, 298.15 K, machine-learned potential, ±0.02 eV)

radical           anion              electron affinity (eV)
CO[CH]C(=O)CCC=O  CO[CH-]C(=O)CCC=O  1.739
COCC(=O)[CH]CC=O  COCC(=O)[CH-]CC=O  2.310
COCC(=O)C[CH]C=O  COCC(=O)C[CH-]C=O  2.356